# Calculated reaction thermochemistry (isolated molecules, 298.15 K, ±3 kJ/mol)

| reaction | type | ΔH (kJ/mol) |
| --- | --- | --- |
| CCCC(=O)N(C)CF + ClCl (chlorine) ⇌ CCCC(=O)N(C)C(F)Cl + Cl (hydrogen chloride) | chlorination of a saturated carbon | -123 |
| CCCC(=O)N(C)CF + C (methane) ⇌ CC (ethane) + CCC(=O)N(C)CF | exchange of groups with methane | 11 |